## Reaction thermochemistry (computed, isolated molecules, 298.15 K, ±0.02 eV)

reaction,reaction enthalpy (eV),ΔG (eV)
OC=CCCO + [H][H] -> OCCCCO,-1.013,-0.633
OC=CCCO + Cl -> OCCCC(O)Cl,-0.683,-0.192
OC=CCF + Br -> OC(Br)CCF,-0.755,-0.271
OC=CCF + Br -> OCC(Br)CF,-0.607,-0.134
OC=CCO + BrBr -> OCC(Br)C(O)Br,-1.253,-0.748
OC=CCO + C=CC=C -> OCC1CC=CCC1O,-1.648,-1.015